## Reaction energies (calculated, isolated molecules, 298.15 K, ±0.6 to 1.2 kcal/mol)

reaction	type	ΔH (kcal/mol)
CNC=CCC(C)(CS(N)(=O)=O)c1ccc(N(C)C)cn1 + hydrogen chloride, Cl = CNCC(Cl)CC(C)(CS(N)(=O)=O)c1ccc(N(C)C)cn1	addition of hydrogen chloride to the C=C bond	-6.8
CNCC#Cc1nc(NC(=O)c2nnsn2)n(C(C)(C)CCl)n1 + chlorine, ClCl = CNC(Cl)C#Cc1nc(NC(=O)c2nnsn2)n(C(C)(C)CCl)n1 + hydrogen chloride, Cl	chlorination of a saturated carbon	-31.2
CNCC(=O)CC(=O)c1nncn1CCO = CNCC(=O)CC(=O)c1nncn1CC=O + hydrogen, [H][H]	loss of hydrogen from the alcohol	21.7
CNCC(C)(Br)C1CNNC1O + methane, C = CC(Br)C1CNNC1O + CCNC	exchange of groups with methane	8.1
CNCC(C)(C)C(O)C(=O)COB(O)n1nnnc1Cl + methylamine, CN = CN=C(COB(O)n1nnnc1Cl)C(O)C(C)(C)CNC + water, O	imine formation with methylamine	9.1
CNCC(C)(CN(C)C)c1cc(F)nnn1 + nitric acid, O[N+](=O)[O-] = CNCC(C)(CN(C)C)c1nnnc(F)c1[N+](=O)[O-] + water, O	nitration of the aromatic ring with nitric acid	-13.7
CNCC(C)C1CCCO1 + chlorine, ClCl = CNCC(C)C1OCCC1Cl + hydrogen chloride, Cl	chlorination of a saturated carbon	-29.7
CNCC1C(N)CNC1C + chlorine, ClCl = CC1NCC(N)C1CNCCl + hydrogen chloride, Cl	chlorination of a saturated carbon	-35.8
CNCC1CC(B(O)O)CCC1NS(=O)(=O)c1cccnc1 + nitric acid, O[N+](=O)[O-] = CNCC1CC(B(O)O)CCC1NS(=O)(=O)c1cccnc1[N+](=O)[O-] + water, O	nitration of the aromatic ring with nitric acid	-18.1
CNCC1CCOC1 + methane, C = CC1CCOC1 + dimethylamine, CNC	exchange of groups with methane	5.0
CNCC1CN1C(=O)O + chlorine, ClCl = O=C(O)N1CC1CNCCl + hydrogen chloride, Cl	chlorination of a saturated carbon	-32.2